Computed isomers of C12H11NO (isolated molecules, 298.15 K, machine-learned potential, ±0.2 kcal/mol)

isomer,enthalpy above the lowest of these (kcal/mol)
N#CC/C=C/C(=O)Cc1ccccc1,0.0
N#CC/C=C\C(=O)Cc1ccccc1,1.5